A distorted molecule: calculated positions (bohr) and forces (hartree/bohr, ±0.00018); atoms in the order of the SMILES, hydrogens last

C=C(C)/C=C/CC(=O)O

Energy above the relaxed shape: 0.1636 hartree

C1: at (-0.359, -0.534, -5.730); force (0.0119, -0.0738, -0.1791)
C2: at (-0.292, 0.617, -3.704); force (0.0176, 0.0109, 0.1660)
C3: at (-1.065, 3.176, -3.181); force (-0.1663, -0.0196, -0.0872)
C4: at (0.541, -0.904, -1.443); force (-0.0600, 0.2347, 0.1079)
C5: at (0.651, 0.298, 1.142); force (-0.0055, -0.0821, -0.1013)
C6: at (1.735, -1.444, 3.232); force (-0.0944, 0.0660, 0.0019)
C7: at (-0.156, -1.164, 5.598); force (0.0864, -0.0511, -0.1246)
O8: at (-2.030, -0.028, 5.482); force (-0.0602, 0.0421, 0.0295)
O9: at (0.586, -2.912, 7.141); force (-0.0754, 0.0141, 0.0939)
H10: at (-0.880, 0.544, -7.516); force (0.0039, -0.0194, 0.0218)
H11: at (0.486, -2.521, -6.076); force (-0.0208, 0.0354, 0.0105)
H12: at (-2.841, 3.381, -1.873); force (0.0355, -0.0091, -0.0210)
H13: at (0.176, 4.381, -2.691); force (0.0968, 0.0808, 0.0424)
H14: at (-1.880, 4.034, -5.243); force (0.0200, -0.0200, 0.0541)
H15: at (1.174, -2.509, -1.719); force (0.0622, -0.1584, -0.0225)
H16: at (-0.322, 2.138, 1.454); force (0.0165, -0.0193, 0.0035)
H17: at (3.143, -0.374, 3.914); force (0.0733, 0.0229, 0.0229)
H18: at (2.102, -3.356, 2.840); force (0.0060, -0.0178, -0.0087)
H19: at (-1.018, -2.483, 8.323); force (0.0523, -0.0363, -0.0100)